Bond strengths, calculated (gas phase, 298.15 K, some bonds left out, ±0.5 kcal/mol)

FC(F)CCCCCl

bond	radicals formed	bond dissociation enthalpy (kcal/mol)
C-F	fluorine atom, [F] + F[CH]CCCCCl	121.5
C-C	F[CH]F + [CH2]CCCCl	95.7
C-C	[CH2]C(F)F + [CH2]CCCl	92.1
C-C	[CH2]CC(F)F + [CH2]CCl	89.1
C-C	[CH2]CCC(F)F + [CH2]Cl	88.5
C-Cl	[CH2]CCCC(F)F + chlorine atom, [Cl]	85.0
C-H	F[C](F)CCCCCl + hydrogen atom, [H]	101.5
C-H	FC(F)[CH]CCCCl + hydrogen atom, [H]	100.8
C-H	FC(F)C[CH]CCCl + hydrogen atom, [H]	99.6
C-H	FC(F)CC[CH]CCl + hydrogen atom, [H]	98.3

CC(C(=O)CC=NO)c1nncs1

bond	radicals formed	bond dissociation enthalpy (kcal/mol)
C-C	methyl radical, [CH3] + O=C([CH]c1nncs1)CC=NO	78.0
C-C	C[CH]c1nncs1 + O=[C]CC=NO	71.5
C-C	CC([C]=O)c1nncs1 + [CH2]C=NO	70.6
C-C	[CH2]C(=O)C(C)c1nncs1 + [CH]=NO	90.6
N-O	CC(C(=O)CC=[N])c1nncs1 + hydroxyl radical, [OH]	62.8
C-C	C[CH]C(=O)CC=NO + [c]1nncs1	96.5
C-H	[CH2]C(C(=O)CC=NO)c1nncs1 + hydrogen atom, [H]	102.4
C-H	C[C](C(=O)CC=NO)c1nncs1 + hydrogen atom, [H]	84.1
C-H	CC(C(=O)[CH]C=NO)c1nncs1 + hydrogen atom, [H]	82.7
C-H	CC(C(=O)C[C]=NO)c1nncs1 + hydrogen atom, [H]	104.9
O-H	CC(C(=O)CC=N[O])c1nncs1 + hydrogen atom, [H]	85.0
C-H	CC(C(=O)CC=NO)c1nn[c]s1 + hydrogen atom, [H]	113.8

CC1CCC(C(F)(F)F)CC1

bond	radicals formed	bond dissociation enthalpy (kcal/mol)
C-C	methyl radical, [CH3] + FC(F)(F)C1CC[CH]CC1	89.6
C-C	CC1CC[CH]CC1 + F[C](F)F	101.3
C-F	CC1CCC([C](F)F)CC1 + fluorine atom, [F]	128.0
C-H	[CH2]C1CCC(C(F)(F)F)CC1 + hydrogen atom, [H]	101.9
C-H	C[C]1CCC(C(F)(F)F)CC1 + hydrogen atom, [H]	97.5
C-H	CC1[CH]CC(C(F)(F)F)CC1 + hydrogen atom, [H]	99.5
C-H	CC1C[CH]C(C(F)(F)F)CC1 + hydrogen atom, [H]	99.9
C-H	CC1CC[C](C(F)(F)F)CC1 + hydrogen atom, [H]	99.7

Cc1ccc(C(=C=O)Cc2ccncc2)cc1

bond	radicals formed	bond dissociation enthalpy (kcal/mol)
C-C	methyl radical, [CH3] + O=C=C(Cc1ccncc1)c1cc[c]cc1	103.9
C-C	Cc1cc[c]cc1 + O=C=[C]Cc1ccncc1	107.1
C-C	Cc1ccc([C]=C=O)cc1 + [CH2]c1ccncc1	72.5
C-C	[CH2]C(=C=O)c1ccc(C)cc1 + [c]1ccncc1	92.5
C-H	[CH2]c1ccc(C(=C=O)Cc2ccncc2)cc1 + hydrogen atom, [H]	88.5
C-H	Cc1[c]cc(C(=C=O)Cc2ccncc2)cc1 + hydrogen atom, [H]	112.5
C-H	Cc1c[c]c(C(=C=O)Cc2ccncc2)cc1 + hydrogen atom, [H]	112.4
C-H	Cc1ccc(C(=C=O)[CH]c2ccncc2)cc1 + hydrogen atom, [H]	81.8
C-H	Cc1ccc(C(=C=O)Cc2[c]cncc2)cc1 + hydrogen atom, [H]	113.1
C-H	Cc1ccc(C(=C=O)Cc2c[c]ncc2)cc1 + hydrogen atom, [H]	107.3

CS(=O)(=O)N1CC(N)CC1=O

bond	radicals formed	bond dissociation enthalpy (kcal/mol)
C-S	methyl radical, [CH3] + NC1CC(=O)N([S](=O)=O)C1	78.4
N-S	C[S](=O)=O + NC1C[N]C(=O)C1	77.9
C-N	CS(=O)(=O)N1C[CH]CC1=O + amino radical, [NH2]	86.0
C-H	[CH2]S(=O)(=O)N1CC(N)CC1=O + hydrogen atom, [H]	105.3
C-H	CS(=O)(=O)N1[CH]C(N)CC1=O + hydrogen atom, [H]	96.2
C-H	CS(=O)(=O)N1C[C](N)CC1=O + hydrogen atom, [H]	92.1
N-H	CS(=O)(=O)N1CC([NH])CC1=O + hydrogen atom, [H]	102.0
C-H	CS(=O)(=O)N1CC(N)[CH]C1=O + hydrogen atom, [H]	96.6

CN(C)COC(=O)NCC#N

bond	radicals formed	bond dissociation enthalpy (kcal/mol)
C-N	methyl radical, [CH3] + C[N]COC(=O)NCC#N	81.9
C-N	C[N]C + [CH2]OC(=O)NCC#N	84.8
C-O	[CH2]N(C)C + N#CCNC([O])=O	88.3
C-O	CN(C)C[O] + N#CCN[C]=O	101.2
C-N	CN(C)CO[C]=O + N#CC[NH]	100.0
C-N	CN(C)COC([NH])=O + [CH2]C#N	85.3
C-C	[CH2]NC(=O)OCN(C)C + [C]#N	111.3
C-H	[CH2]N(C)COC(=O)NCC#N + hydrogen atom, [H]	94.7
C-H	CN(C)[CH]OC(=O)NCC#N + hydrogen atom, [H]	97.2
N-H	CN(C)COC(=O)[N]CC#N + hydrogen atom, [H]	109.4
C-H	CN(C)COC(=O)N[CH]C#N + hydrogen atom, [H]	85.2

CC(=O)Nc1ncnc(Cl)n1

bond	radicals formed	bond dissociation enthalpy (kcal/mol)
C-C	methyl radical, [CH3] + O=[C]Nc1ncnc(Cl)n1	89.9
C-N	acetyl radical, C[C]=O + [NH]c1ncnc(Cl)n1	97.0
C-N	CC([NH])=O + Clc1n[c]ncn1	115.2
C-Cl	CC(=O)Nc1n[c]ncn1 + chlorine atom, [Cl]	93.1
C-H	[CH2]C(=O)Nc1ncnc(Cl)n1 + hydrogen atom, [H]	97.9
N-H	CC(=O)[N]c1ncnc(Cl)n1 + hydrogen atom, [H]	112.6
C-H	CC(=O)Nc1n[c]nc(Cl)n1 + hydrogen atom, [H]	109.1

C=Cc1cccc(C(C)C)n1

bond	radicals formed	bond dissociation enthalpy (kcal/mol)
C-C	vinyl radical, [CH]=C + CC(C)c1ccc[c]n1	112.1
C-C	C=Cc1ccc[c]n1 + isopropyl radical, C[CH]C	97.6
C-C	C=Cc1cccc([CH]C)n1 + methyl radical, [CH3]	77.5
C-H	[CH]=Cc1cccc(C(C)C)n1 + hydrogen atom, [H]	111.4
C-H	C=[C]c1cccc(C(C)C)n1 + hydrogen atom, [H]	106.3
C-H	C=Cc1[c]ccc(C(C)C)n1 + hydrogen atom, [H]	113.1
C-H	C=Cc1c[c]cc(C(C)C)n1 + hydrogen atom, [H]	111.8
C-H	C=Cc1cc[c]c(C(C)C)n1 + hydrogen atom, [H]	113.2
C-H	C=Cc1cccc([C](C)C)n1 + hydrogen atom, [H]	86.8
C-H	[CH2]C(C)c1cccc(C=C)n1 + hydrogen atom, [H]	102.2